**Enthalpies of homolysis, computed (isolated molecules, 298.15 K, ±0.6 kcal/mol)**

**Cc1ccc(C(O)C=CC(=O)O)cc1**

{"bond": "C-H", "radicals_formed": "Cc1[c]cc(C(O)C=CC(=O)O)cc1 + [H]", "enthalpy_of_homolysis_kcal_per_mol": 112.7}
{"bond": "C-H", "radicals_formed": "Cc1c[c]c(C(O)C=CC(=O)O)cc1 + [H]", "enthalpy_of_homolysis_kcal_per_mol": 112.7}
{"bond": "C-H", "radicals_formed": "Cc1ccc(C(O)C=[C]C(=O)O)cc1 + [H]", "enthalpy_of_homolysis_kcal_per_mol": 112.3}
{"bond": "O-H", "radicals_formed": "Cc1ccc(C(O)C=CC([O])=O)cc1 + [H]", "enthalpy_of_homolysis_kcal_per_mol": 109.2}
{"bond": "C-H", "radicals_formed": "Cc1ccc(C(O)[C]=CC(=O)O)cc1 + [H]", "enthalpy_of_homolysis_kcal_per_mol": 109.0}
{"bond": "C-O", "radicals_formed": "Cc1ccc(C(O)C=C[C]=O)cc1 + [OH]", "enthalpy_of_homolysis_kcal_per_mol": 108.8}
{"bond": "O-H", "radicals_formed": "Cc1ccc(C([O])C=CC(=O)O)cc1 + [H]", "enthalpy_of_homolysis_kcal_per_mol": 107.1}
{"bond": "C-C", "radicals_formed": "[CH]=CC(O)c1ccc(C)cc1 + O=[C]O", "enthalpy_of_homolysis_kcal_per_mol": 105.9}
{"bond": "C-C", "radicals_formed": "[CH3] + O=C(O)C=CC(O)c1cc[c]cc1", "enthalpy_of_homolysis_kcal_per_mol": 103.6}
{"bond": "C-H", "radicals_formed": "[CH2]c1ccc(C(O)C=CC(=O)O)cc1 + [H]", "enthalpy_of_homolysis_kcal_per_mol": 89.5}
{"bond": "C-C", "radicals_formed": "Cc1ccc([CH]O)cc1 + [CH]=CC(=O)O", "enthalpy_of_homolysis_kcal_per_mol": 87.9}
{"bond": "C-C", "radicals_formed": "Cc1cc[c]cc1 + O=C(O)C=C[CH]O", "enthalpy_of_homolysis_kcal_per_mol": 74.4}
{"bond": "C-O", "radicals_formed": "Cc1ccc([CH]C=CC(=O)O)cc1 + [OH]", "enthalpy_of_homolysis_kcal_per_mol": 74.4}
{"bond": "C-H", "radicals_formed": "Cc1ccc([C](O)C=CC(=O)O)cc1 + [H]", "enthalpy_of_homolysis_kcal_per_mol": 65.3}

**Cc1ccc(C(O)C=CCO)cc1**

{"bond": "C-H", "radicals_formed": "Cc1c[c]c(C(O)C=CCO)cc1 + [H]", "enthalpy_of_homolysis_kcal_per_mol": 112.6}
{"bond": "C-H", "radicals_formed": "Cc1[c]cc(C(O)C=CCO)cc1 + [H]", "enthalpy_of_homolysis_kcal_per_mol": 112.5}
{"bond": "C-H", "radicals_formed": "Cc1ccc(C(O)[C]=CCO)cc1 + [H]", "enthalpy_of_homolysis_kcal_per_mol": 107.7}
{"bond": "C-H", "radicals_formed": "Cc1ccc(C(O)C=[C]CO)cc1 + [H]", "enthalpy_of_homolysis_kcal_per_mol": 107.2}
{"bond": "O-H", "radicals_formed": "Cc1ccc(C([O])C=CCO)cc1 + [H]", "enthalpy_of_homolysis_kcal_per_mol": 106.5}
{"bond": "O-H", "radicals_formed": "Cc1ccc(C(O)C=CC[O])cc1 + [H]", "enthalpy_of_homolysis_kcal_per_mol": 105.1}
{"bond": "C-C", "radicals_formed": "[CH3] + OCC=CC(O)c1cc[c]cc1", "enthalpy_of_homolysis_kcal_per_mol": 103.5}
{"bond": "C-C", "radicals_formed": "[CH]=CC(O)c1ccc(C)cc1 + [CH2]O", "enthalpy_of_homolysis_kcal_per_mol": 98.0}
{"bond": "C-H", "radicals_formed": "[CH2]c1ccc(C(O)C=CCO)cc1 + [H]", "enthalpy_of_homolysis_kcal_per_mol": 89.4}
{"bond": "C-C", "radicals_formed": "Cc1ccc([CH]O)cc1 + [CH]=CCO", "enthalpy_of_homolysis_kcal_per_mol": 85.9}
{"bond": "C-C", "radicals_formed": "Cc1cc[c]cc1 + O[CH]C=CCO", "enthalpy_of_homolysis_kcal_per_mol": 80.4}
{"bond": "C-O", "radicals_formed": "[CH2]C=CC(O)c1ccc(C)cc1 + [OH]", "enthalpy_of_homolysis_kcal_per_mol": 79.4}
{"bond": "C-H", "radicals_formed": "Cc1ccc(C(O)C=C[CH]O)cc1 + [H]", "enthalpy_of_homolysis_kcal_per_mol": 77.5}
{"bond": "C-O", "radicals_formed": "Cc1ccc([CH]C=CCO)cc1 + [OH]", "enthalpy_of_homolysis_kcal_per_mol": 76.1}
{"bond": "C-H", "radicals_formed": "Cc1ccc([C](O)C=CCO)cc1 + [H]", "enthalpy_of_homolysis_kcal_per_mol": 70.5}

**N#CC(O)C=COC(F)(F)F**

{"bond": "C-F", "radicals_formed": "N#CC(O)C=CO[C](F)F + [F]", "enthalpy_of_homolysis_kcal_per_mol": 127.8}
{"bond": "C-H", "radicals_formed": "N#CC(O)[C]=COC(F)(F)F + [H]", "enthalpy_of_homolysis_kcal_per_mol": 114.9}
{"bond": "C-H", "radicals_formed": "N#CC(O)C=[C]OC(F)(F)F + [H]", "enthalpy_of_homolysis_kcal_per_mol": 114.3}
{"bond": "C-O", "radicals_formed": "[CH]=CC(O)C#N + [O]C(F)(F)F", "enthalpy_of_homolysis_kcal_per_mol": 109.3}
{"bond": "O-H", "radicals_formed": "N#CC([O])C=COC(F)(F)F + [H]", "enthalpy_of_homolysis_kcal_per_mol": 109.3}
{"bond": "C-C", "radicals_formed": "[C]#N + O[CH]C=COC(F)(F)F", "enthalpy_of_homolysis_kcal_per_mol": 95.1}
{"bond": "C-C", "radicals_formed": "N#C[CH]O + [CH]=COC(F)(F)F", "enthalpy_of_homolysis_kcal_per_mol": 90.5}
{"bond": "C-O", "radicals_formed": "N#CC(O)C=C[O] + F[C](F)F", "enthalpy_of_homolysis_kcal_per_mol": 79.3}
{"bond": "C-H", "radicals_formed": "N#C[C](O)C=COC(F)(F)F + [H]", "enthalpy_of_homolysis_kcal_per_mol": 75.2}
{"bond": "C-O", "radicals_formed": "N#C[CH]C=COC(F)(F)F + [OH]", "enthalpy_of_homolysis_kcal_per_mol": 72.1}

**N#Cc1ccc(C=CC(O)B(O)O)cc1**

{"bond": "B-O", "radicals_formed": "N#Cc1ccc(C=CC(O)[B]O)cc1 + [OH]", "enthalpy_of_homolysis_kcal_per_mol": 151.7}
{"bond": "C-C", "radicals_formed": "[C]#N + OB(O)C(O)C=Cc1cc[c]cc1", "enthalpy_of_homolysis_kcal_per_mol": 134.5}
{"bond": "C-C", "radicals_formed": "N#Cc1cc[c]cc1 + [CH]=CC(O)B(O)O", "enthalpy_of_homolysis_kcal_per_mol": 118.7}
{"bond": "O-H", "radicals_formed": "N#Cc1ccc(C=CC(O)B([O])O)cc1 + [H]", "enthalpy_of_homolysis_kcal_per_mol": 116.2}
{"bond": "C-H", "radicals_formed": "N#Cc1[c]cc(C=CC(O)B(O)O)cc1 + [H]", "enthalpy_of_homolysis_kcal_per_mol": 114.4}
{"bond": "C-H", "radicals_formed": "N#Cc1c[c]c(C=CC(O)B(O)O)cc1 + [H]", "enthalpy_of_homolysis_kcal_per_mol": 113.6}
{"bond": "C-H", "radicals_formed": "N#Cc1ccc(C=[C]C(O)B(O)O)cc1 + [H]", "enthalpy_of_homolysis_kcal_per_mol": 109.5}
{"bond": "C-H", "radicals_formed": "N#Cc1ccc([C]=CC(O)B(O)O)cc1 + [H]", "enthalpy_of_homolysis_kcal_per_mol": 102.9}
{"bond": "O-H", "radicals_formed": "N#Cc1ccc(C=CC([O])B(O)O)cc1 + [H]", "enthalpy_of_homolysis_kcal_per_mol": 102.4}
{"bond": "C-C", "radicals_formed": "[CH]=Cc1ccc(C#N)cc1 + O[CH]B(O)O", "enthalpy_of_homolysis_kcal_per_mol": 88.9}
{"bond": "C-B", "radicals_formed": "N#Cc1ccc(C=C[CH]O)cc1 + O[B]O", "enthalpy_of_homolysis_kcal_per_mol": 79.8}
{"bond": "C-O", "radicals_formed": "N#Cc1ccc(C=C[CH]B(O)O)cc1 + [OH]", "enthalpy_of_homolysis_kcal_per_mol": 72.6}
{"bond": "C-H", "radicals_formed": "N#Cc1ccc(C=C[C](O)B(O)O)cc1 + [H]", "enthalpy_of_homolysis_kcal_per_mol": 70.6}

**N#Cc1ccc(C=CC(O)CN)cc1**

{"bond": "C-C", "radicals_formed": "[C]#N + NCC(O)C=Cc1cc[c]cc1", "enthalpy_of_homolysis_kcal_per_mol": 134.5}
{"bond": "C-C", "radicals_formed": "N#Cc1cc[c]cc1 + [CH]=CC(O)CN", "enthalpy_of_homolysis_kcal_per_mol": 118.1}
{"bond": "C-H", "radicals_formed": "N#Cc1[c]cc(C=CC(O)CN)cc1 + [H]", "enthalpy_of_homolysis_kcal_per_mol": 114.4}
{"bond": "C-H", "radicals_formed": "N#Cc1c[c]c(C=CC(O)CN)cc1 + [H]", "enthalpy_of_homolysis_kcal_per_mol": 113.3}
{"bond": "C-H", "radicals_formed": "N#Cc1ccc(C=[C]C(O)CN)cc1 + [H]", "enthalpy_of_homolysis_kcal_per_mol": 108.8}
{"bond": "O-H", "radicals_formed": "N#Cc1ccc(C=CC([O])CN)cc1 + [H]", "enthalpy_of_homolysis_kcal_per_mol": 107.4}
{"bond": "C-H", "radicals_formed": "N#Cc1ccc([C]=CC(O)CN)cc1 + [H]", "enthalpy_of_homolysis_kcal_per_mol": 103.5}
{"bond": "N-H", "radicals_formed": "N#Cc1ccc(C=CC(O)C[NH])cc1 + [H]", "enthalpy_of_homolysis_kcal_per_mol": 100.6}
{"bond": "C-C", "radicals_formed": "[CH]=Cc1ccc(C#N)cc1 + NC[CH]O", "enthalpy_of_homolysis_kcal_per_mol": 97.2}
{"bond": "C-H", "radicals_formed": "N#Cc1ccc(C=CC(O)[CH]N)cc1 + [H]", "enthalpy_of_homolysis_kcal_per_mol": 93.3}
{"bond": "C-N", "radicals_formed": "[CH2]C(O)C=Cc1ccc(C#N)cc1 + [NH2]", "enthalpy_of_homolysis_kcal_per_mol": 89.4}
{"bond": "C-O", "radicals_formed": "N#Cc1ccc(C=C[CH]CN)cc1 + [OH]", "enthalpy_of_homolysis_kcal_per_mol": 80.0}
{"bond": "C-H", "radicals_formed": "N#Cc1ccc(C=C[C](O)CN)cc1 + [H]", "enthalpy_of_homolysis_kcal_per_mol": 74.3}
{"bond": "C-C", "radicals_formed": "N#Cc1ccc(C=C[CH]O)cc1 + [CH2]N", "enthalpy_of_homolysis_kcal_per_mol": 62.4}

**N#Cc1ccc(C=CC(O)O)cc1**

{"bond": "C-C", "radicals_formed": "[C]#N + OC(O)C=Cc1cc[c]cc1", "enthalpy_of_homolysis_kcal_per_mol": 134.1}
{"bond": "C-C", "radicals_formed": "N#Cc1cc[c]cc1 + [CH]=CC(O)O", "enthalpy_of_homolysis_kcal_per_mol": 117.9}
{"bond": "C-H", "radicals_formed": "N#Cc1[c]cc(C=CC(O)O)cc1 + [H]", "enthalpy_of_homolysis_kcal_per_mol": 114.4}
{"bond": "C-H", "radicals_formed": "N#Cc1c[c]c(C=CC(O)O)cc1 + [H]", "enthalpy_of_homolysis_kcal_per_mol": 112.7}
{"bond": "C-H", "radicals_formed": "N#Cc1ccc(C=[C]C(O)O)cc1 + [H]", "enthalpy_of_homolysis_kcal_per_mol": 111.1}
{"bond": "O-H", "radicals_formed": "N#Cc1ccc(C=CC([O])O)cc1 + [H]", "enthalpy_of_homolysis_kcal_per_mol": 106.9}
{"bond": "C-H", "radicals_formed": "N#Cc1ccc([C]=CC(O)O)cc1 + [H]", "enthalpy_of_homolysis_kcal_per_mol": 103.4}
{"bond": "C-C", "radicals_formed": "[CH]=Cc1ccc(C#N)cc1 + O[CH]O", "enthalpy_of_homolysis_kcal_per_mol": 101.3}
{"bond": "C-O", "radicals_formed": "N#Cc1ccc(C=C[CH]O)cc1 + [OH]", "enthalpy_of_homolysis_kcal_per_mol": 79.0}
{"bond": "C-H", "radicals_formed": "N#Cc1ccc(C=C[C](O)O)cc1 + [H]", "enthalpy_of_homolysis_kcal_per_mol": 75.2}

**N#Cc1ccc(C=CC(O)[N+](=O)[O-])cc1**

{"bond": "C-C", "radicals_formed": "[C]#N + O=[N+]([O-])C(O)C=Cc1cc[c]cc1", "enthalpy_of_homolysis_kcal_per_mol": 133.5}
{"bond": "C-C", "radicals_formed": "N#Cc1cc[c]cc1 + [CH]=CC(O)[N+](=O)[O-]", "enthalpy_of_homolysis_kcal_per_mol": 118.0}
{"bond": "C-H", "radicals_formed": "N#Cc1[c]cc(C=CC(O)[N+](=O)[O-])cc1 + [H]", "enthalpy_of_homolysis_kcal_per_mol": 114.7}
{"bond": "C-H", "radicals_formed": "N#Cc1c[c]c(C=CC(O)[N+](=O)[O-])cc1 + [H]", "enthalpy_of_homolysis_kcal_per_mol": 112.9}
{"bond": "C-H", "radicals_formed": "N#Cc1ccc(C=[C]C(O)[N+](=O)[O-])cc1 + [H]", "enthalpy_of_homolysis_kcal_per_mol": 112.0}
{"bond": "O-H", "radicals_formed": "N#Cc1ccc(C=CC([O])[N+](=O)[O-])cc1 + [H]", "enthalpy_of_homolysis_kcal_per_mol": 110.5}
{"bond": "C-H", "radicals_formed": "N#Cc1ccc([C]=CC(O)[N+](=O)[O-])cc1 + [H]", "enthalpy_of_homolysis_kcal_per_mol": 104.1}
{"bond": "C-C", "radicals_formed": "[CH]=Cc1ccc(C#N)cc1 + O=[N+]([O-])[CH]O", "enthalpy_of_homolysis_kcal_per_mol": 89.3}
{"bond": "C-O", "radicals_formed": "N#Cc1ccc(C=C[CH][N+](=O)[O-])cc1 + [OH]", "enthalpy_of_homolysis_kcal_per_mol": 80.1}
{"bond": "C-H", "radicals_formed": "N#Cc1ccc(C=C[C](O)[N+](=O)[O-])cc1 + [H]", "enthalpy_of_homolysis_kcal_per_mol": 72.9}
{"bond": "C-N", "radicals_formed": "N#Cc1ccc(C=C[CH]O)cc1 + O=[N+][O-]", "enthalpy_of_homolysis_kcal_per_mol": 39.8}

**NC(=O)C=CC(O)F**

{"bond": "N-H", "radicals_formed": "[NH]C(=O)C=CC(O)F + [H]", "enthalpy_of_homolysis_kcal_per_mol": 112.8}
{"bond": "C-H", "radicals_formed": "NC(=O)C=[C]C(O)F + [H]", "enthalpy_of_homolysis_kcal_per_mol": 108.2}
{"bond": "C-H", "radicals_formed": "NC(=O)[C]=CC(O)F + [H]", "enthalpy_of_homolysis_kcal_per_mol": 107.8}
{"bond": "O-H", "radicals_formed": "NC(=O)C=CC([O])F + [H]", "enthalpy_of_homolysis_kcal_per_mol": 106.4}
{"bond": "C-C", "radicals_formed": "[CH]=CC(N)=O + O[CH]F", "enthalpy_of_homolysis_kcal_per_mol": 101.4}
{"bond": "C-N", "radicals_formed": "[NH2] + O=[C]C=CC(O)F", "enthalpy_of_homolysis_kcal_per_mol": 99.8}
{"bond": "C-C", "radicals_formed": "N[C]=O + [CH]=CC(O)F", "enthalpy_of_homolysis_kcal_per_mol": 99.6}
{"bond": "C-F", "radicals_formed": "NC(=O)C=C[CH]O + [F]", "enthalpy_of_homolysis_kcal_per_mol": 89.9}
{"bond": "C-O", "radicals_formed": "NC(=O)C=C[CH]F + [OH]", "enthalpy_of_homolysis_kcal_per_mol": 85.3}
{"bond": "C-H", "radicals_formed": "NC(=O)C=C[C](O)F + [H]", "enthalpy_of_homolysis_kcal_per_mol": 70.4}